## Calculated proton affinities (gas phase, 298.15 K, from a machine-learned potential, ±0.5 kcal/mol)

### NCCN=CCF

ion formed,atom,proton affinity (kcal/mol)
NCC[NH+]=CCF,N,227.0
[NH3+]CCN=CCF,N,225.0

### NCN=CCC(=O)O

ion formed,atom,proton affinity (kcal/mol)
NC[NH+]=CCC(=O)O,N,230.2
[NH3+]CN=CCC(=O)O,N,219.3

### O=C(O)C=NCC1CO1

ion formed,atom,proton affinity (kcal/mol)
O=C(O)C=[NH+]CC1CO1,N,212.5
OC(=[OH+])C=NCC1CO1,O,196.6

### O=C(O)CC=NCBr

ion formed,atom,proton affinity (kcal/mol)
O=C(O)CC=[NH+]CBr,N,218.8

### O=C(O)CC=NCCO

ion formed,atom,proton affinity (kcal/mol)
O=C(O)CC=[NH+]CCO,N,227.9
O=C(O)CC=NCC[OH2+],O,205.6

### O=[N+]([O-])CN=CCCO

ion formed,atom,proton affinity (kcal/mol)
O=[N+]([O-])C[NH+]=CCCO,N,214.9

### O=[N+]([O-])CN=CCO

ion formed,atom,proton affinity (kcal/mol)
O=[N+]([O-])C[NH+]=CCO,N,209.2

### OCC=NCC(F)F

ion formed,atom,proton affinity (kcal/mol)
OCC=[NH+]CC(F)F,N,218.5

### OCC=NCO

ion formed,atom,proton affinity (kcal/mol)
OCC=[NH+]CO,N,222.4
OCC=NC[OH2+],O,195.1

### OCCC=NCC1CC1

ion formed,atom,proton affinity (kcal/mol)
OCCC=[NH+]CC1CC1,N,231.3

### OCCC=NCO

ion formed,atom,proton affinity (kcal/mol)
OCCC=[NH+]CO,N,226.6
OCCC=NC[OH2+],O,199.7

### OCN=CC(F)F

ion formed,atom,proton affinity (kcal/mol)
OC[NH+]=CC(F)F,N,207.0
[OH2+]CN=CC(F)F,O,180.6